Computed imine formation with methylamine with CN by substituent (isolated molecules, 298.15 K, ±0.8 kcal/mol):

{"substituent": "phenyl", "molecule": "NCC(=O)c1cccc(-c2ccccc2)c1", "product": "CN=C(CN)c1cccc(-c2ccccc2)c1 + O", "reaction_enthalpy_kcal_per_mol": 0.7}
{"substituent": "trifluoromethyl", "molecule": "NCC(=O)c1cccc(C(F)(F)F)c1", "product": "CN=C(CN)c1cccc(C(F)(F)F)c1 + O", "reaction_enthalpy_kcal_per_mol": 0.5}
{"substituent": "aminomethyl", "molecule": "NCC(=O)c1cccc(CN)c1", "product": "CN=C(CN)c1cccc(CN)c1 + O", "reaction_enthalpy_kcal_per_mol": 1.1}
{"substituent": "ethyl", "molecule": "CCc1cccc(C(=O)CN)c1", "product": "CCc1cccc(C(CN)=NC)c1 + O", "reaction_enthalpy_kcal_per_mol": 2.7}
{"substituent": "acetamido", "molecule": "CC(=O)Nc1cccc(C(=O)CN)c1", "product": "CN=C(CN)c1cccc(NC(C)=O)c1 + O", "reaction_enthalpy_kcal_per_mol": 1.2}
{"substituent": "hydroxymethyl", "molecule": "NCC(=O)c1cccc(CO)c1", "product": "CN=C(CN)c1cccc(CO)c1 + O", "reaction_enthalpy_kcal_per_mol": 2.5}
{"substituent": "hydroxy", "molecule": "NCC(=O)c1cccc(O)c1", "product": "CN=C(CN)c1cccc(O)c1 + O", "reaction_enthalpy_kcal_per_mol": 1.3}
{"substituent": "tert-butyl", "molecule": "CC(C)(C)c1cccc(C(=O)CN)c1", "product": "CN=C(CN)c1cccc(C(C)(C)C)c1 + O", "reaction_enthalpy_kcal_per_mol": 0.9}